Computed bond dissociation enthalpies of C=Cc1cccc(S(=O)(=O)NCOC)c1 (isolated molecules, 298.15 K, machine-learned potential, ±3 kJ/mol)

bond: radicals formed | bond dissociation enthalpy (kJ/mol)
C-C: [CH]=C + COCNS(=O)(=O)c1c[c]ccc1 | 487.1
C-H: C=Cc1cc[c]c(S(=O)(=O)NCOC)c1 + [H] | 478.9
C-H: C=Cc1[c]c(S(=O)(=O)NCOC)ccc1 + [H] | 475.6
C-H: C=Cc1c[c]cc(S(=O)(=O)NCOC)c1 + [H] | 473.5
C-H: C=Cc1[c]ccc(S(=O)(=O)NCOC)c1 + [H] | 473.4
C-H: [CH]=Cc1cccc(S(=O)(=O)NCOC)c1 + [H] | 465.3
N-H: C=Cc1cccc(S(=O)(=O)[N]COC)c1 + [H] | 436.5
C-H: C=[C]c1cccc(S(=O)(=O)NCOC)c1 + [H] | 433.5
C-H: [CH2]OCNS(=O)(=O)c1cccc(C=C)c1 + [H] | 408.6
C-H: C=Cc1cccc(S(=O)(=O)N[CH]OC)c1 + [H] | 394.0
C-N: C=Cc1cccc(S([NH])(=O)=O)c1 + [CH2]OC | 383.4
C-S: C=Cc1c[c]ccc1 + COCN[S](=O)=O | 355.1
C-O: [CH2]NS(=O)(=O)c1cccc(C=C)c1 + C[O] | 351.5
C-O: C=Cc1cccc(S(=O)(=O)NC[O])c1 + [CH3] | 350.8
N-S: C=Cc1cccc([S](=O)=O)c1 + COC[NH] | 310.6